## Geometry, calculated (isolated molecules, Å, at the energy minimum)

32
C12H16ClNOSi
H 1.216 3.874 0.305
O 0.678 -1.107 3.481
C -0.598 1.997 -1.670
C -1.217 -3.168 -1.336
N 0.759 0.981 2.400
C 1.699 0.088 -0.913
C -0.190 1.230 1.290
H 0.326 -4.228 -0.299
Si 0.666 1.543 -0.374
H 1.574 1.478 2.720
H -1.790 0.008 2.189
H -2.763 -1.936 -2.165
H 2.282 3.315 -0.980
H -1.256 2.796 -1.324
C -0.974 -1.231 0.648
C 0.300 -0.264 2.708
H 0.536 -2.510 1.475
H -2.560 -0.222 -0.391
C -0.176 -2.373 0.674
Cl -1.359 -4.366 -2.578
H 2.557 2.785 0.672
C -2.039 -2.048 -1.372
C -1.916 -1.092 -0.373
H -1.214 1.142 -1.948
C -0.840 -0.150 1.678
C 1.780 3.014 -0.060
H 1.087 -0.720 -1.313
H -0.097 2.351 -2.573
H 2.284 -0.313 -0.084
H -0.861 2.064 1.520
H 2.397 0.403 -1.690
C -0.293 -3.343 -0.316

Structure: C[Si](C)(C)[C@@H]1NC(=O)[C@@H]1c1ccc(Cl)cc1